**Bond lengths and angles, computed (isolated molecules, atoms numbered as in the SMILES, hydrogens last)**

**C=C[C@@H]1C(=O)NC(=O)[C@H]1S(C)(=O)=O**

bond	length (Å)
C1=C2	1.330
C2-C3	1.503
C3-C4	1.524
C4=O5	1.200
C4-N6	1.387
N6-C7	1.374
C7=O8	1.205
C7-C9	1.525
C9-S10	1.794
S10-C11	1.759
S10=O12	1.433
S10=O13	1.433
C9-C3	1.534

angle	value (degrees)
C1-C2-C3	124.5
C2-C3-C4	111.5
C2-C3-C9	116.6
C4-C3-C9	104.2
C3-C4-O5	127.1
C3-C4-N6	107.8
O5-C4-N6	125.2
C4-N6-C7	114.8
N6-C7-O8	125.9
N6-C7-C9	107.1
O8-C7-C9	127.0
C7-C9-S10	111.6
C7-C9-C3	105.8
S10-C9-C3	109.7

**C=C[C@@H]1C(=O)NC(=O)[C@@H]1c1ccc(N)cc1**

bond	length (Å)
C1=C2	1.331
C2-C3	1.493
C3-C4	1.527
C4=O5	1.202
C4-N6	1.386
N6-C7	1.385
C7=O8	1.203
C7-C9	1.524
C9-C10	1.510
C10:C11	1.394
C11:C12	1.387
C12:C13	1.396
C13-N14	1.395
C13:C15	1.395
C15:C16	1.388
C9-C3	1.553
C16:C10	1.392

angle	value (degrees)
C1-C2-C3	123.2
C2-C3-C4	113.4
C2-C3-C9	116.8
C4-C3-C9	103.9
C3-C4-O5	128.0
C3-C4-N6	106.9
O5-C4-N6	125.0
C4-N6-C7	114.6
N6-C7-O8	125.0
N6-C7-C9	107.2
O8-C7-C9	127.8
C7-C9-C10	110.6
C7-C9-C3	103.8
C10-C9-C3	114.3

**C=C[C@@H]1C(=O)NC(=O)[C@H]1c1ccc(OC)cc1**

bond	length (Å)
C1=C2	1.331
C2-C3	1.497
C3-C4	1.523
C4=O5	1.204
C4-N6	1.381
N6-C7	1.385
C7=O8	1.203
C7-C9	1.532
C9-C10	1.510
C10:C11	1.388
C11:C12	1.397
C12:C13	1.389
C13-O14	1.358
O14-C15	1.414
C13:C16	1.397
C16:C17	1.381
C9-C3	1.532
C17:C10	1.402

angle	value (degrees)
C1-C2-C3	124.7
C2-C3-C4	112.1
C2-C3-C9	117.7
C4-C3-C9	104.7
C3-C4-O5	127.6
C3-C4-N6	106.8
O5-C4-N6	125.5
C4-N6-C7	114.5
N6-C7-O8	124.5
N6-C7-C9	107.0
O8-C7-C9	128.5
C7-C9-C10	114.5
C7-C9-C3	103.7
C10-C9-C3	117.3

**C=CC[C@@H]1C(=O)NC(=O)[C@@H]1B(O)O**

bond	length (Å)
C1=C2	1.333
C2-C3	1.499
C3-C4	1.541
C4-C5	1.522
C5=O6	1.203
C5-N7	1.388
N7-C8	1.373
C8=O9	1.214
C8-C10	1.512
C10-B11	1.590
B11-O12	1.361
B11-O13	1.352
C10-C4	1.542

angle	value (degrees)
C1-C2-C3	123.7
C2-C3-C4	112.8
C3-C4-C5	107.8
C3-C4-C10	116.2
C5-C4-C10	104.0
C4-C5-O6	127.6
C4-C5-N7	107.7
O6-C5-N7	124.7
C5-N7-C8	114.0
N7-C8-O9	124.8
N7-C8-C10	108.0
O9-C8-C10	127.3
C8-C10-B11	112.9
C8-C10-C4	104.6

**C=CC[C@@H]1C(=O)NC(=O)[C@@H]1C#N**

bond	length (Å)
C1=C2	1.333
C2-C3	1.501
C3-C4	1.539
C4-C5	1.521
C5=O6	1.202
C5-N7	1.386
N7-C8	1.379
C8=O9	1.198
C8-C10	1.536
C10-C11	1.456
C11#N12	1.155
C10-C4	1.543

angle	value (degrees)
C1-C2-C3	123.1
C2-C3-C4	113.4
C3-C4-C5	108.6
C3-C4-C10	115.6
C5-C4-C10	103.2
C4-C5-O6	126.9
C4-C5-N7	107.9
O6-C5-N7	125.2
C5-N7-C8	114.9
N7-C8-O9	126.6
N7-C8-C10	105.8
O9-C8-C10	127.5
C8-C10-C11	113.0
C8-C10-C4	104.9

**C=CC[C@@H]1C(=O)NC(=O)[C@H]1C#N**

bond	length (Å)
C1=C2	1.332
C2-C3	1.497
C3-C4	1.530
C4-C5	1.522
C5=O6	1.202
C5-N7	1.385
N7-C8	1.382
C8=O9	1.198
C8-C10	1.533
C10-C11	1.456
C11#N12	1.156
C10-C4	1.537

angle	value (degrees)
C1-C2-C3	124.0
C2-C3-C4	112.4
C3-C4-C5	112.5
C3-C4-C10	115.2
C5-C4-C10	103.7
C4-C5-O6	127.1
C4-C5-N7	107.6
O6-C5-N7	125.3
C5-N7-C8	115.0
N7-C8-O9	126.3
N7-C8-C10	106.1
O9-C8-C10	127.6
C8-C10-C11	112.7
C8-C10-C4	105.2